**Calculated effects of one substituent (gas phase, 298.15 K, from a machine-learned potential, ±1.9 kJ/mol)**

**Bond dissociation enthalpy**

substituent: molecule | product | bond dissociation enthalpy (kJ/mol)
isopropenyl: C=C(C)CC(CN)CCO | C=C(C)C[C](CN)CCO + [H] | 388
carboxy: NCC(CCO)CC(=O)O | NC[C](CCO)CC(=O)O + [H] | 390
mercapto: NCC(CS)CCO | NC[C](CS)CCO + [H] | 391
acetamido: CC(=O)NCC(CN)CCO | CC(=O)NC[C](CN)CCO + [H] | 398
propargyl: C#CCCC(CN)CCO | C#CCC[C](CN)CCO + [H] | 400
H: CC(CN)CCO | C[C](CN)CCO + [H] | 401
methoxycarbonyl: COC(=O)CC(CN)CCO | COC(=O)C[C](CN)CCO + [H] | 402

substituent: molecule | product | bond dissociation enthalpy (kJ/mol)
ethynyl: C#CCCCCc1ccccc1 | C#C[CH]CCCc1ccccc1 + [H] | 371
formyl: O=CCCCCc1ccccc1 | O=C[CH]CCCc1ccccc1 + [H] | 378
acetyl: CC(=O)CCCCc1ccccc1 | CC(=O)[CH]CCCc1ccccc1 + [H] | 381
methoxycarbonyl: COC(=O)CCCCc1ccccc1 | COC(=O)[CH]CCCc1ccccc1 + [H] | 389
carbamoyl: NC(=O)CCCCc1ccccc1 | NC(=O)[CH]CCCc1ccccc1 + [H] | 395
nitro: O=[N+]([O-])CCCCc1ccccc1 | O=[N+]([O-])[CH]CCCc1ccccc1 + [H] | 403
ethyl: CCCCCCc1ccccc1 | CC[CH]CCCc1ccccc1 + [H] | 414
H: CCCCc1ccccc1 | [CH2]CCCc1ccccc1 + [H] | 423

**Deprotonation enthalpy**

substituent: molecule | product | deprotonation enthalpy (kJ/mol)
fluoro: N#CC(Br)CF | N#C[C-](Br)CF | 1452
acetyl: CC(=O)CC(Br)C#N | CC(=O)C[C-](Br)C#N | 1473
mercapto: N#CC(Br)CS | N#C[C-](Br)CS | 1474
hydroxy: N#CC(Br)CO | N#C[C-](Br)CO | 1477
4-fluorophenyl: N#CC(Br)Cc1ccc(F)cc1 | N#C[C-](Br)Cc1ccc(F)cc1 | 1481
4-methoxyphenyl: COc1ccc(CC(Br)C#N)cc1 | COc1ccc(C[C-](Br)C#N)cc1 | 1497
cyclopropyl: N#CC(Br)CC1CC1 | N#C[C-](Br)CC1CC1 | 1507
H: CC(Br)C#N | C[C-](Br)C#N | 1512